## Vibrations, computed (gas phase, harmonic)

### c1c[nH]c(CO[C@H]2CCC[C@H]3CC[C@@H]4CNC[C@H]4[C@@H]3C2)c1, C18H28N2O

Frequencies (harmonic, cm-1): 16, 28, 40, 55, 61, 88, 101, 133, 178, 189, 214, 245, 262, 286, 301, 326, 358, 377, 384, 408, 430, 448, 481, 500, 512, 516, 526, 584, 594, 629, 644, 669, 724, 745, 761, 789, 795, 807, 849, 860, 874, 875, 898, 908, 920, 944, 953, 964, 973, 983, 994, 1008, 1026, 1034, 1042, 1048, 1063, 1078, 1092, 1097, 1112, 1116, 1121, 1137, 1140, 1149, 1151, 1163, 1176, 1179, 1201, 1209, 1226, 1244, 1251, 1261, 1266, 1275, 1282, 1298, 1302, 1313, 1316, 1323, 1330, 1347, 1356, 1365, 1366, 1379, 1382, 1384, 1386, 1395, 1402, 1408, 1409, 1418, 1427, 1445, 1446, 1476, 1482, 1484, 1492, 1499, 1502, 1503, 1506, 1511, 1522, 1530, 1618, 2963, 2972, 2979, 2996, 3000, 3001, 3002, 3009, 3011, 3018, 3025, 3026, 3033, 3035, 3052, 3064, 3067, 3069, 3072, 3073, 3075, 3080, 3082, 3243, 3256, 3275, 3577, 3675
Zero-point energy: 277.9 kcal/mol
Entropy at 298.15 K (vibrations below 60 cm^-1 counted as 60): 586.4 J/(mol K)
Rotational constants (GHz): 0.569, 0.165, 0.135

### c1c[nH]c(CO[C@H]2CCC[C@@H]3CC[C@H]4CNC[C@H]4[C@H]3C2)c1, C18H28N2O

Frequencies (harmonic, cm-1): 23, 44, 49, 75, 83, 100, 104, 134, 174, 195, 230, 242, 271, 294, 305, 318, 326, 352, 366, 372, 395, 473, 494, 503, 517, 539, 573, 587, 628, 631, 650, 689, 726, 751, 770, 793, 812, 816, 831, 853, 878, 884, 897, 899, 914, 936, 954, 963, 971, 976, 992, 1013, 1018, 1035, 1042, 1048, 1050, 1077, 1085, 1094, 1108, 1110, 1113, 1118, 1133, 1141, 1142, 1159, 1171, 1185, 1217, 1219, 1227, 1244, 1247, 1260, 1267, 1270, 1286, 1293, 1303, 1317, 1319, 1324, 1330, 1345, 1352, 1360, 1362, 1370, 1377, 1388, 1390, 1394, 1399, 1405, 1408, 1417, 1427, 1445, 1447, 1474, 1488, 1488, 1492, 1495, 1499, 1502, 1509, 1512, 1524, 1534, 1617, 2965, 2979, 2987, 2988, 3002, 3011, 3017, 3019, 3021, 3027, 3027, 3032, 3037, 3046, 3054, 3056, 3061, 3063, 3071, 3076, 3086, 3087, 3100, 3240, 3254, 3273, 3576, 3674
Zero-point energy: 278.1 kcal/mol
Entropy at 298.15 K (vibrations below 60 cm^-1 counted as 60): 579.0 J/(mol K)
Rotational constants (GHz): 0.392, 0.270, 0.186

### CSC/N=C/P(C)C, C5H12NPS

Frequencies (harmonic, cm-1): 32, 64, 80, 120, 149, 160, 174, 192, 242, 248, 313, 332, 382, 487, 682, 713, 737, 756, 791, 835, 897, 905, 919, 963, 972, 980, 1006, 1055, 1229, 1296, 1316, 1328, 1351, 1358, 1462, 1463, 1469, 1476, 1478, 1479, 1495, 1653, 2964, 3002, 3032, 3038, 3047, 3085, 3123, 3128, 3128, 3137, 3143, 3154
Zero-point energy: 103.0 kcal/mol
Entropy at 298.15 K (vibrations below 60 cm^-1 counted as 60): 448.7 J/(mol K)
Rotational constants (GHz): 2.827, 0.601, 0.568

### COC[C@H](S)C(=O)NCS, C5H11NO2S2

Frequencies (harmonic, cm-1): 40, 50, 66, 85, 137, 154, 200, 214, 240, 245, 272, 323, 345, 368, 420, 571, 617, 679, 688, 701, 778, 787, 885, 918, 976, 1048, 1064, 1080, 1126, 1167, 1189, 1226, 1237, 1287, 1295, 1306, 1325, 1342, 1418, 1465, 1482, 1501, 1506, 1521, 1567, 1742, 2701, 2712, 2991, 3010, 3045, 3073, 3101, 3102, 3150, 3167, 3580
Zero-point energy: 103.3 kcal/mol
Entropy at 298.15 K (vibrations below 60 cm^-1 counted as 60): 469.4 J/(mol K)
Rotational constants (GHz): 1.258, 0.585, 0.500

### C=C[C@H](OC)O/C=C\N(C)C, C8H15NO2

Frequencies (harmonic, cm-1): 13, 28, 75, 81, 132, 140, 186, 215, 225, 229, 240, 282, 330, 338, 429, 453, 535, 571, 592, 689, 702, 807, 850, 881, 951, 965, 979, 1016, 1040, 1080, 1087, 1095, 1119, 1128, 1175, 1182, 1190, 1239, 1255, 1299, 1318, 1364, 1393, 1401, 1437, 1446, 1452, 1481, 1484, 1496, 1498, 1502, 1512, 1518, 1526, 1698, 1732, 2957, 2961, 3015, 3017, 3085, 3091, 3091, 3132, 3153, 3158, 3171, 3180, 3184, 3220, 3256
Zero-point energy: 141.2 kcal/mol
Entropy at 298.15 K (vibrations below 60 cm^-1 counted as 60): 476.2 J/(mol K)
Rotational constants (GHz): 2.077, 0.557, 0.486

### CP(C)c1ccccc1CN, C9H14NP

Frequencies (harmonic, cm-1): 54, 90, 96, 137, 176, 210, 220, 256, 272, 282, 313, 332, 386, 425, 480, 525, 598, 673, 697, 730, 753, 767, 809, 830, 881, 883, 896, 917, 928, 966, 966, 1001, 1060, 1087, 1102, 1135, 1172, 1182, 1224, 1294, 1315, 1322, 1333, 1371, 1394, 1465, 1470, 1474, 1480, 1482, 1498, 1508, 1613, 1636, 1661, 3028, 3030, 3052, 3097, 3116, 3117, 3128, 3130, 3166, 3182, 3196, 3205, 3488, 3575
Zero-point energy: 133.4 kcal/mol
Entropy at 298.15 K (vibrations below 60 cm^-1 counted as 60): 448.9 J/(mol K)
Rotational constants (GHz): 1.205, 0.850, 0.588